Bond dissociation enthalpy by substituent, calculated (isolated molecules, 298.15 K, ±0.019 eV)

{"substituent": "hydroxy", "molecule": "C=CCC(O)CN", "product": "[CH2]C(O)CC=C + [NH2]", "bond_dissociation_enthalpy_ev": 3.814}
{"substituent": "methyl", "molecule": "C=CCC(C)CN", "product": "[CH2]C(C)CC=C + [NH2]", "bond_dissociation_enthalpy_ev": 3.720}
{"substituent": "methoxy", "molecule": "C=CCC(CN)OC", "product": "[CH2]C(CC=C)OC + [NH2]", "bond_dissociation_enthalpy_ev": 3.745}
{"substituent": "acetamido", "molecule": "C=CCC(CN)NC(C)=O", "product": "[CH2]C(CC=C)NC(C)=O + [NH2]", "bond_dissociation_enthalpy_ev": 3.825}
{"substituent": "H", "molecule": "C=CCCCN", "product": "[CH2]CCC=C + [NH2]", "bond_dissociation_enthalpy_ev": 3.711}